Vibrations (computed, isolated molecules, harmonic):

CS[C@@H]1CCC[C@@H](Cc2csnc2F)CC1, C12H18FNS2:

Frequencies (harmonic, cm-1): 25, 34, 44, 60, 82, 112, 167, 182, 192, 218, 252, 261, 273, 282, 310, 362, 371, 384, 460, 466, 499, 546, 556, 594, 638, 681, 734, 745, 770, 799, 814, 836, 842, 859, 883, 900, 913, 931, 973, 976, 983, 1027, 1045, 1063, 1075, 1092, 1134, 1139, 1162, 1178, 1190, 1225, 1246, 1256, 1268, 1279, 1310, 1320, 1348, 1352, 1356, 1369, 1374, 1394, 1402, 1406, 1411, 1438, 1475, 1480, 1482, 1489, 1491, 1492, 1493, 1504, 1508, 1606, 2998, 3007, 3013, 3019, 3025, 3032, 3034, 3036, 3041, 3057, 3067, 3075, 3081, 3083, 3086, 3125, 3143, 3237
Zero-point energy: 748.0 kJ/mol
Entropy at 298.15 K (vibrations below 60 cm^-1 counted as 60): 541.2 J/(mol K)
Rotational constants (GHz): 0.947, 0.172, 0.163

FC(F)COCOCC1CCC1, C8H14F2O2:

Frequencies (harmonic, cm-1): 15, 24, 38, 82, 107, 133, 171, 208, 242, 278, 312, 376, 424, 487, 547, 582, 616, 695, 770, 779, 903, 905, 926, 934, 940, 977, 994, 1004, 1098, 1112, 1127, 1130, 1150, 1156, 1178, 1179, 1207, 1211, 1252, 1256, 1262, 1266, 1272, 1277, 1317, 1327, 1359, 1392, 1408, 1420, 1442, 1471, 1483, 1491, 1514, 1514, 1518, 1525, 2994, 3022, 3029, 3053, 3058, 3065, 3067, 3072, 3086, 3089, 3116, 3116, 3127, 3138
Zero-point energy: 579.1 kJ/mol
Entropy at 298.15 K (vibrations below 60 cm^-1 counted as 60): 470.1 J/(mol K)
Rotational constants (GHz): 1.569, 0.415, 0.369

C[P@@](COC(F)(F)F)c1ccc2c(c1)CC[C@@H](S(N)(=O)=O)C2, C13H17F3NO3PS:

Frequencies (harmonic, cm-1): 10, 19, 20, 41, 48, 62, 95, 120, 130, 141, 147, 174, 198, 208, 224, 235, 241, 271, 289, 297, 334, 346, 393, 418, 429, 437, 439, 451, 468, 472, 519, 554, 560, 604, 616, 624, 647, 664, 678, 714, 721, 757, 786, 797, 829, 834, 868, 883, 888, 900, 908, 929, 934, 956, 967, 980, 1033, 1076, 1086, 1088, 1116, 1135, 1159, 1166, 1174, 1191, 1218, 1223, 1229, 1249, 1261, 1276, 1283, 1293, 1308, 1311, 1323, 1334, 1363, 1364, 1373, 1394, 1404, 1431, 1470, 1480, 1485, 1488, 1494, 1510, 1532, 1594, 1608, 1646, 3027, 3028, 3034, 3041, 3043, 3051, 3081, 3104, 3113, 3114, 3124, 3134, 3140, 3168, 3200, 3538, 3650
Zero-point energy: 783.7 kJ/mol
Entropy at 298.15 K (vibrations below 60 cm^-1 counted as 60): 648.5 J/(mol K)
Rotational constants (GHz): 0.597, 0.075, 0.072